**Calculated conformers (isolated molecules, atoms numbered as in the SMILES, hydrogens last, from a machine-learned potential, ±0.4 kJ/mol)**

**CN(C)[C@H](O)Sc1nccnn1**

| conformer | shape | ΔE (kJ/mol) |
| --- | --- | --- |
| 1 | C1-N2-C4-O5 62°; N2-C4-O5-H20 -82°; N2-C4-S6-C7 91°; C4-S6-C7-N8 -175°; hydrogen bond O5-H···N12 1.81 Å | 0.0 |
| 2 | C1-N2-C4-O5 58°; N2-C4-O5-H20 174°; N2-C4-S6-C7 -172°; C4-S6-C7-N8 -14°; hydrogen bond O5-H···N8 2.00 Å | 0.3 |
| 3 | C1-N2-C4-O5 -63°; N2-C4-O5-H20 -78°; N2-C4-S6-C7 97°; C4-S6-C7-N8 178°; hydrogen bond O5-H···N12 1.83 Å | 4.8 |
| 4 | C1-N2-C4-O5 -49°; N2-C4-O5-H20 -66°; N2-C4-S6-C7 66°; C4-S6-C7-N8 -161°; hydrogen bond O5-H···N12 1.90 Å | 6.3 |
| 5 | C1-N2-C4-O5 61°; N2-C4-O5-H20 -85°; N2-C4-S6-C7 88°; C4-S6-C7-N8 12°; hydrogen bond O5-H···N8 1.84 Å | 8.0 |

**CN(C)[C@H](O)c1cnnc([C@@H](O)c2ccnc(C(=O)O)c2)c1**

| conformer | shape | ΔE (kJ/mol) |
| --- | --- | --- |
| 1 | C1-N2-C4-O5 -165°; N2-C4-O5-H30 43°; N2-C4-C6-C7 -89°; N9-C10-C11-O12 -25°; C10-C11-O12-H33 20°; hydrogen bond O12-H···N9 2.00 Å; hydrogen bond O20-H···N16 1.98 Å | 0.0 |
| 2 | C1-N2-C4-O5 61°; N2-C4-O5-H30 -63°; N2-C4-C6-C7 -40°; N9-C10-C11-O12 -12°; C10-C11-O12-H33 8°; hydrogen bond O12-H···N9 1.93 Å; hydrogen bond O20-H···N16 1.98 Å | 4.0 |
| 3 | C1-N2-C4-O5 -69°; N2-C4-O5-H30 -68°; N2-C4-C6-C7 155°; N9-C10-C11-O12 -1°; C10-C11-O12-H33 -3°; hydrogen bond O12-H···N9 1.92 Å; hydrogen bond O20-H···N16 1.98 Å | 5.2 |
| 4 | C1-N2-C4-O5 70°; N2-C4-O5-H30 42°; N2-C4-C6-C7 -82°; N9-C10-C11-O12 -5°; C10-C11-O12-H33 7°; hydrogen bond O12-H···N9 1.95 Å; hydrogen bond O20-H···N16 1.98 Å | 5.7 |
| 5 | C1-N2-C4-O5 -54°; N2-C4-O5-H30 -60°; N2-C4-C6-C7 -150°; N9-C10-C11-O12 -25°; C10-C11-O12-H33 20°; hydrogen bond O12-H···N9 2.00 Å; hydrogen bond O20-H···N16 1.98 Å | 8.9 |

**CN(C)[C@H](OC(F)(F)F)C(C)(C)CC(=O)c1ncn[nH]1**

| conformer | shape | ΔE (kJ/mol) |
| --- | --- | --- |
| 1 | C1-N2-C4-O5 42°; N2-C4-O5-C6 104°; C4-O5-C6-F7 59°; N2-C4-C10-C11 -168°; C4-C10-C13-C14 61° | 0.0 |
| 2 | C1-N2-C4-O5 29°; N2-C4-O5-C6 100°; C4-O5-C6-F7 -180°; N2-C4-C10-C11 -173°; C4-C10-C13-C14 -60° | 10.7 |
| 3 | C1-N2-C4-O5 -105°; N2-C4-O5-C6 100°; C4-O5-C6-F7 -54°; N2-C4-C10-C11 60°; C4-C10-C13-C14 60° | 12.1 |
| 4 | C1-N2-C4-O5 68°; N2-C4-O5-C6 95°; C4-O5-C6-F7 -176°; N2-C4-C10-C11 71°; C4-C10-C13-C14 57° | 22.7 |
| 5 | C1-N2-C4-O5 -130°; N2-C4-O5-C6 105°; C4-O5-C6-F7 -53°; N2-C4-C10-C11 -61°; C4-C10-C13-C14 -56° | 25.5 |

**CN(C)[C@H](O[C@]1(S)[C@H](N)C[C@]1(Cl)C(C)(C)C)[Si](C)(C)C**

| conformer | shape | ΔE (kJ/mol) |
| --- | --- | --- |
| 1 | C1-N2-C4-O5 -152°; N2-C4-O5-C6 72°; C4-O5-C6-S7 44°; O5-C6-S7-H28 -80°; C6-C8-N9-H30 -51° | 0.0 |
| 2 | C1-N2-C4-O5 -153°; N2-C4-O5-C6 73°; C4-O5-C6-S7 47°; O5-C6-S7-H28 -80°; C6-C8-N9-H30 -167°; hydrogen bond N9-H···N2 2.25 Å | 4.6 |
| 3 | C1-N2-C4-O5 56°; N2-C4-O5-C6 143°; C4-O5-C6-S7 59°; O5-C6-S7-H28 -166°; C6-C8-N9-H30 158° | 16.7 |

**CN(C)[C@H](O[C@]1(S)[C@H](N)C[C@@]1(Cl)C(C)(C)C)[Si](C)(C)C**

| conformer | shape | ΔE (kJ/mol) |
| --- | --- | --- |
| 1 | C1-N2-C4-O5 -153°; N2-C4-O5-C6 71°; C4-O5-C6-S7 46°; O5-C6-S7-H28 -86°; C6-C8-N9-H30 68° | 0.0 |
| 2 | C1-N2-C4-O5 79°; N2-C4-O5-C6 74°; C4-O5-C6-S7 46°; O5-C6-S7-H28 59°; C6-C8-N9-H30 64°; hydrogen bond N9-H···N2 2.24 Å | 0.0 |
| 3 | C1-N2-C4-O5 70°; N2-C4-O5-C6 65°; C4-O5-C6-S7 -81°; O5-C6-S7-H28 61°; C6-C8-N9-H30 69° | 4.5 |
| 4 | C1-N2-C4-O5 -78°; N2-C4-O5-C6 85°; C4-O5-C6-S7 36°; O5-C6-S7-H28 -83°; C6-C8-N9-H30 -171° | 12.2 |
| 5 | C1-N2-C4-O5 -101°; N2-C4-O5-C6 95°; C4-O5-C6-S7 -57°; O5-C6-S7-H28 70°; C6-C8-N9-H30 81° | 13.7 |

**CN(C)[C@H](O[C@@]1(S)[C@H](N)C[C@]1(Cl)C(C)(C)C)[Si](C)(C)C**

| conformer | shape | ΔE (kJ/mol) |
| --- | --- | --- |
| 1 | C1-N2-C4-O5 72°; N2-C4-O5-C6 58°; C4-O5-C6-S7 -121°; O5-C6-S7-H28 118°; C6-C8-N9-H30 84° | 0.0 |
| 2 | C1-N2-C4-O5 78°; N2-C4-O5-C6 67°; C4-O5-C6-S7 32°; O5-C6-S7-H28 69°; C6-C8-N9-H30 -83° | 1.3 |
| 3 | C1-N2-C4-O5 74°; N2-C4-O5-C6 58°; C4-O5-C6-S7 -117°; O5-C6-S7-H28 -53°; C6-C8-N9-H30 77° | 2.4 |
| 4 | C1-N2-C4-O5 76°; N2-C4-O5-C6 79°; C4-O5-C6-S7 47°; O5-C6-S7-H28 54°; C6-C8-N9-H30 -47° | 3.1 |
| 5 | C1-N2-C4-O5 55°; N2-C4-O5-C6 130°; C4-O5-C6-S7 -53°; O5-C6-S7-H28 88°; C6-C8-N9-H30 -81° | 5.4 |